Electron affinities of radicals (calculated, gas phase, 298.15 K, machine-learned potential, ±2 kJ/mol)

| radical | anion | electron affinity (kJ/mol) |
| --- | --- | --- |
| CO[CH]C(=O)CC(C)=O | CO[CH-]C(=O)CC(C)=O | 181.1 |
| C=CC1CCCC1[S] | C=CC1CCCC1[S-] | 214.4 |
| [CH2]C(=O)CC(=O)COC | [CH2-]C(=O)CC(=O)COC | 219.4 |
| CC([O])C(F)(F)F | CC([O-])C(F)(F)F | 251.9 |
| COCC(=O)[CH]C(C)=O | COCC(=O)[CH-]C(C)=O | 280.4 |
| C#CCCC(O)([S])C#N | C#CCCC(O)([S-])C#N | 327.6 |
| C#CCCC([O])(S)C#N | C#CCCC([O-])(S)C#N | 351.9 |
| [C]#CCCC(O)(S)C#N | [C-]#CCCC(O)(S)C#N | 369.0 |